## Enthalpies of homolysis of COc1cc([N+](=O)[O-])nc(C#N)c1S (calculated, isolated molecules, 298.15 K, some bonds left out, machine-learned potential, ±2 kJ/mol)

bond	radicals formed	enthalpy of homolysis (kJ/mol)
C-C	COc1cc([N+](=O)[O-])n[c]c1S + [C]#N	529.0
C-H	COc1[c]c([N+](=O)[O-])nc(C#N)c1S + hydrogen atom ([H])	483.9
C-O	methoxy radical (C[O]) + N#Cc1nc([N+](=O)[O-])c[c]c1S	446.3
C-H	[CH2]Oc1cc([N+](=O)[O-])nc(C#N)c1S + hydrogen atom ([H])	418.7
C-S	COc1[c]c(C#N)nc([N+](=O)[O-])c1 + sulfanyl radical ([SH])	385.0
S-H	COc1cc([N+](=O)[O-])nc(C#N)c1[S] + hydrogen atom ([H])	360.6
C-O	methyl radical ([CH3]) + N#Cc1nc([N+](=O)[O-])cc([O])c1S	290.8